Calculated positions (Å) and forces (kJ/mol/Å, ±0.9), distorted molecules. Atoms in the order of the SMILES, hydrogens last

CS(=O)(=O)/C=N\C(=O)CCCl

Energy above the relaxed shape: 530.8 kJ/mol

19
positions, forces
C -2.162 1.427 0.303 -707.6 -215.3 -558.1
S -0.689 1.651 0.861 356.3 -348.0 -527.3
O -0.636 2.876 1.419 71.8 599.8 385.0
O -0.237 0.429 1.393 78.3 -151.9 162.7
C 0.278 1.774 -0.787 -783.7 1983.1 1321.1
N 0.685 0.955 -1.331 685.1 -1910.7 -1132.7
C 0.336 -0.398 -0.916 425.4 -33.8 -197.6
O -0.499 -1.105 -1.325 -428.0 -15.3 -122.8
C 1.525 -1.103 -0.467 417.1 -336.6 301.4
C 1.077 -2.431 0.283 -298.1 0.1 180.7
Cl 2.475 -3.424 0.899 -65.9 71.4 -46.8
H -2.367 0.425 -0.482 107.6 249.0 258.8
H -2.625 2.263 -0.365 131.9 -94.2 135.7
H -2.818 1.345 1.141 -61.1 -28.6 60.3
H 0.594 2.829 -0.917 -46.3 -2.7 -20.1
H 2.318 -1.633 -1.256 -210.8 219.8 131.9
H 2.108 -0.548 0.341 -38.5 -43.0 -137.1
H 0.409 -3.105 -0.362 135.2 96.8 75.1
H 0.323 -2.197 1.286 231.3 -40.0 -270.3

C=C[C@H](N/C=C\[N+](=O)[O-])[Si](C)(C)C

Energy above the relaxed shape: 96.0 kJ/mol

29
positions, forces
C 1.174 2.380 -0.856 -3.2 -2.9 3.0
C 0.385 1.462 -1.415 3.6 5.2 -1.3
C -0.437 0.452 -0.670 -1.3 -0.4 0.2
N -0.491 0.696 0.759 -3.1 0.3 -2.1
C -1.355 1.546 1.321 -0.2 -1.1 -1.3
C -1.435 1.924 2.626 2.9 -1.2 2.1
N -0.535 1.460 3.607 -0.4 0.2 -0.6
O -0.685 1.851 4.760 -0.6 0.4 0.4
O 0.374 0.678 3.267 0.1 -0.1 -0.2
Si 0.192 -1.330 -0.960 22.1 19.2 2.1
C 1.799 -1.513 -0.033 -2.6 -1.5 1.1
C 0.446 -1.576 -2.791 260.3 208.1 -121.8
C -1.096 -2.505 -0.302 1.5 -5.0 -4.2
H 1.256 2.480 0.219 0.2 -0.3 -1.2
H 1.753 3.056 -1.466 0.1 1.0 -0.8
H 0.331 1.395 -2.496 -0.9 -0.6 0.9
H -1.463 0.480 -1.056 -0.6 0.2 -0.1
H 0.226 0.346 1.379 2.1 -0.5 1.3
H -2.090 1.972 0.649 0.3 0.2 -0.2
H -2.184 2.596 2.997 -1.1 1.3 0.0
H 2.240 -2.491 -0.229 0.1 0.0 0.2
H 2.518 -0.753 -0.342 -0.2 0.7 -1.1
H 1.663 -1.431 1.047 0.0 -0.7 0.1
H -0.465 -1.365 -3.353 17.5 17.1 -13.8
H 1.477 -0.743 -3.292 -315.5 -256.8 151.4
H 0.727 -2.611 -2.996 21.0 14.7 -12.4
H -1.308 -2.303 0.749 1.5 1.6 -1.8
H -0.753 -3.538 -0.380 -1.3 1.2 0.3
H -2.031 -2.422 -0.858 -2.5 -0.1 -0.3